Bonds broken and formed, calculated (isolated molecules, 298.15 K, bond dissociation enthalpies in kJ/mol, ±2 kJ/mol):

CC(C)(C)CNC(=O)NCC#N + S -> N#CCNC(=O)NS + CC(C)(C)C: ΔH 44.1 kJ/mol
  broken: N-C in CC(C)(C)CNC(=O)NCC#N 392.5, S-H in S 380.5
  formed: N-S in N#CCNC(=O)NS 300.0, C-H in CC(C)(C)C 428.9

CC(C)(C)CNC(=O)NCC(F)(F)F + F -> CC(C)(C)F + CNC(=O)NCC(F)(F)F: ΔH 31.3 kJ/mol
  broken: C-C in CC(C)(C)CNC(=O)NCC(F)(F)F 343.7, F-H in F 570.3
  formed: C-F in CC(C)(C)F 488.6, C-H in CNC(=O)NCC(F)(F)F 394.1

CC(C)(C)CNC(=O)NCC(N)=O + Cl -> CC(C)(C)CNC(=O)NCCl + NC=O: ΔH 53.0 kJ/mol
  broken: C-C in CC(C)(C)CNC(=O)NCC(N)=O 347.7, Cl-H in Cl 431.1
  formed: C-Cl in CC(C)(C)CNC(=O)NCCl 333.2, C-H in NC=O 392.6

CC(C)(C)CNC(=O)NCCN + Br -> NBr + CCNC(=O)NCC(C)(C)C: ΔH 87.8 kJ/mol
  broken: N-C in CC(C)(C)CNC(=O)NCCN 368.3, Br-H in Br 364.7
  formed: N-Br in NBr 217.8, C-H in CCNC(=O)NCC(C)(C)C 427.4

CC(C)(C)CNC(=O)NCO + ClCl -> Cl + CC(C)(CCl)CNC(=O)NCO: ΔH -118.8 kJ/mol
  broken: H-C in CC(C)(C)CNC(=O)NCO 425.8, Cl-Cl in ClCl 242.0
  formed: H-Cl in Cl 431.1, C-Cl in CC(C)(CCl)CNC(=O)NCO 355.5

CC(C)(C)CNC(=O)NCS + N -> CC(C)(C)CNC(=O)NCN + S: ΔH 12.8 kJ/mol
  broken: C-S in CC(C)(C)CNC(=O)NCS 293.4, N-H in N 448.6
  formed: C-N in CC(C)(C)CNC(=O)NCN 348.7, S-H in S 380.5